Tautomers (computed, isolated molecules, 298.15 K, machine-learned potential, ±0.02 eV)

tautomer A: tautomer B, ΔH (A to B) (eV), ΔG (A to B) (eV), B at equilibrium (%)
- O=C1C(Cl)CCC1C(F)F: OC1=C(Cl)CCC1C(F)F, 0.277, 0.265, <1
- O=C1C(Cl)CCC1C(F)F: OC1=C(C(F)F)CCC1Cl, 0.310, 0.290, <1
- O=C1C(Cl)CCC1c1cccs1: OC1=C(c2cccs2)CCC1Cl, 0.044, 0.032, 22
- O=C1C(Cl)CCC1c1cccs1: OC1=C(Cl)CCC1c1cccs1, 0.264, 0.249, <1
- O=C1C(OC(F)(F)F)CCC1c1cccs1: OC1=C(c2cccs2)CCC1OC(F)(F)F, 0.002, -0.003, 53
- O=C1C(OC(F)(F)F)CCC1c1cccs1: OC1=C(OC(F)(F)F)CCC1c1cccs1, 0.333, 0.332, <1
- O=C1C(S)CCC1CCO: OCCC1CC=C(S)C1O, 0.581, 0.577, <1
- O=C1C(S)CCC1CCO: OCCC1=C(O)C(S)CC1, 0.347, 0.340, <1
- O=C1C(S)CCC1CCO: OCCC1CCC(S)=C1O, 0.304, 0.291, <1
- O=C1C(S)CCC1CCO: OCCC1CCC(=S)C1O, 0.486, 0.469, <1
- O=C1C(S)CCC1CCl: OC1=C(S)CCC1CCl, 0.276, 0.268, <1
- O=C1C(S)CCC1CCl: OC1C(S)=CCC1CCl, 0.464, 0.465, <1
- O=C1C(S)CCC1CCl: OC1=C(CCl)CCC1S, 0.321, 0.313, <1
- O=C1C(S)CCC1CCl: OC1C(=S)CCC1CCl, 0.411, 0.421, <1
- O=C1C(c2ccccc2)CCC1C1CCC1: OC1=C(c2ccccc2)CCC1C1CCC1, 0.262, 0.266, <1
- O=C1C(c2ccccc2)CCC1C1CCC1: OC1=C(C2CCC2)CCC1c1ccccc1, 0.356, 0.350, <1
- O=C1CCCC1B(O)O: OB(O)C1CCC=C1O, 0.671, 0.661, <1
- O=C1CCCC1B(O)O: OB(O)C1=C(O)CCC1, 0.297, 0.295, <1
- O=C1CCCC1C(F)(F)F: OC1=C(C(F)(F)F)CCC1, 0.334, 0.339, <1
- O=C1CCCC1C(F)(F)F: OC1=CCCC1C(F)(F)F, 0.417, 0.422, <1